# Computed reaction thermochemistry (isolated molecules, 298.15 K, ±0.03 eV)

| reaction | type | heat of reaction (eV) | Gibbs energy of reaction (eV) |
| --- | --- | --- | --- |
| COC(=O)c1cc(F)no1 + C (methane) → COC=O (methyl formate) + Cc1cc(F)no1 | exchange of groups with methane | 0.078 | -0.021 |
| COC(=O)c1cc(F)no1 + ClCl (chlorine) → COC(=O)c1onc(F)c1Cl + Cl (hydrogen chloride) | chlorination of the aromatic ring | -0.939 | -0.918 |
| COC(=O)c1cc(F)no1 + ClCl (chlorine) → O=C(OCCl)c1cc(F)no1 + Cl (hydrogen chloride) | chlorination of a saturated carbon | -1.168 | -1.132 |
| COC(=O)c1cc(F)no1 + O (water) → CO (methanol) + O=C(O)c1cc(F)no1 | hydrolysis of the C(=O)-O bond | 0.248 | 0.200 |
| OB(O)OCOc1ccccc1 + O[N+](=O)[O-] (nitric acid) → O=[N+]([O-])c1ccc(OCOB(O)O)cc1 + O (water) | nitration of the aromatic ring with nitric acid | -1.366 | -1.296 |
| OB(O)OCOc1ccccc1 + ClCl (chlorine) → OB(O)OCOc1ccc(Cl)cc1 + Cl (hydrogen chloride) | chlorination of the aromatic ring | -1.233 | -1.202 |
| OB(O)OCOc1ccccc1 + ClCl (chlorine) → OB(O)OCOc1ccccc1Cl + Cl (hydrogen chloride) | chlorination of the aromatic ring | -1.168 | -1.121 |
| OB(O)OCOc1ccccc1 + O[N+](=O)[O-] (nitric acid) → O=[N+]([O-])c1ccccc1OCOB(O)O + O (water) | nitration of the aromatic ring with nitric acid | -1.108 | -1.012 |